## Heats of reaction, calculated (gas phase, 298.15 K, ±0.7 kcal/mol)

| reaction | ΔH (kcal/mol) | ΔG (kcal/mol) |
| --- | --- | --- |
| CN(C)N1CCN(C(=O)O)CC1 + methanol, CO -> COC(=O)N1CCN(N(C)C)CC1 + water, O | -4.0 | -2.8 |
| CN(C)N1CCN(C(=O)O)CC1 + chlorine, ClCl -> CN(C)N1CCN(C(=O)O)C(Cl)C1 + hydrogen chloride, Cl | -31.2 | -30.6 |
| CN(C)N1CCN(C(=O)O)CC1 + chlorine, ClCl -> CN(C)N1CCN(C(=O)O)CC1Cl + hydrogen chloride, Cl | -33.9 | -33.2 |
| CN(C)N1CCN(C(=O)O)CC1 + methylamine, CN -> CNC(=O)N1CCN(N(C)C)CC1 + water, O | -2.6 | -1.4 |
| C#CCC(O)C(=O)CC=C + methylamine, CN -> C#CCC(O)C(CC=C)=NC + water, O | -2.0 | -0.6 |
| C#CCC(O)C(=O)CC=C + hydroxylamine, NO -> C#CCC(O)C(CC=C)=NO + water, O | -9.1 | -7.4 |
| C#CCC(O)C(=O)CC=C + hydrogen, [H][H] -> C#CCC(O)C(=O)CCC | -31.3 | -22.5 |
| C#CCC(O)C(=O)CC=C + water, O -> C#CCC(O)C(O)(O)CC=C | -6.9 | 5.1 |
| C#CCC(O)C(=O)CC=C + hydrogen, [H][H] -> C=CCC(=O)C(O)CC=C | -40.9 | -31.9 |
| C#CCC(O)C(=O)CC=C + methane, C -> (2-hydroxyethyl)acetylene, C#CCCO + C=CCC(C)=O | 5.9 | 2.7 |
| C#CCC(O)C(=O)CC=C + hydrogen bromide, Br -> C#CCC(O)C(=O)CCCBr | -18.8 | -7.5 |
| C#CCC(O)C(=O)CC=C + methane, C -> acetylene, C#C + C=CCC(=O)C(O)CC | 6.4 | 6.0 |
| C#CC(C=CCCO)OC=C + hydrogen, [H][H] -> C#CC(C=CCCO)OCC | -29.4 | -20.4 |
| C#CC(C=CCCO)OC=C + water, O -> C#CC(OC=C)C(O)CCCO | -12.5 | -0.2 |
| C#CC(C=CCCO)OC=C + hydrogen chloride, Cl -> C#CC(C=CCCO)OCCCl | -11.7 | -1.6 |
| C#CC(C=CCCO)OC=C + water, O -> C#CC(CC(O)CCO)OC=C | -12.1 | -0.6 |
| C#CC(C=CCCO)OC=C + hydrogen bromide, Br -> C#CC(OC=C)C(Br)CCCO | -15.9 | -4.5 |
| C#CC(C=CCCO)OC=C -> C#CC(C=CCC=O)OC=C + hydrogen, [H][H] | 18.6 | 9.5 |
| C#CC(C=CCCO)OC=C + methane, C -> C#CCOC=C + CC=CCCO | 4.1 | 1.6 |
| C#CC(C=CCCO)OC=C + methane, C -> C#CC(C=CC)OC=C + ethanol, CCO | 3.1 | 0.7 |
| CCOc1[nH]ccc1C + chlorine, ClCl -> CCOc1[nH]cc(Cl)c1C + hydrogen chloride, Cl | -28.5 | -28.1 |
| CCOc1[nH]ccc1C + nitric acid, O[N+](=O)[O-] -> CCOc1[nH]c([N+](=O)[O-])cc1C + water, O | -32.7 | -31.3 |
| CCOc1[nH]ccc1C + chlorine, ClCl -> CCOc1[nH]ccc1CCl + hydrogen chloride, Cl | -29.4 | -28.6 |
| CCOc1[nH]ccc1C + chlorine, ClCl -> CCOc1[nH]c(Cl)cc1C + hydrogen chloride, Cl | -27.0 | -26.1 |
| CCOc1[nH]ccc1C + nitric acid, O[N+](=O)[O-] -> CCOc1[nH]cc([N+](=O)[O-])c1C + water, O | -32.3 | -30.4 |
| CCOc1[nH]ccc1C + chlorine, ClCl -> Cc1cc[nH]c1OCCCl + hydrogen chloride, Cl | -27.6 | -26.5 |
| N#Cc1ccc(CC(=NO)c2ccncc2)cc1 + nitric acid, O[N+](=O)[O-] -> N#Cc1ccc(CC(=NO)c2ccncc2)cc1[N+](=O)[O-] + water, O | -23.4 | -21.6 |
| N#Cc1ccc(CC(=NO)c2ccncc2)cc1 + methane, C -> hydrogen cyanide, C#N + Cc1ccc(CC(=NO)c2ccncc2)cc1 | 8.9 | 7.7 |
| N#Cc1ccc(CC(=NO)c2ccncc2)cc1 + water, O -> NC(=O)c1ccc(CC(=NO)c2ccncc2)cc1 | -17.7 | -6.2 |
| N#Cc1ccc(CC(=NO)c2ccncc2)cc1 + hydrogen, [H][H] -> N#Cc1ccc(CC(NO)c2ccncc2)cc1 | -12.3 | -3.8 |
| N#Cc1ccc(CC(=NO)c2ccncc2)cc1 + chlorine, ClCl -> N#Cc1ccc(CC(=NO)c2ccnc(Cl)c2)cc1 + hydrogen chloride, Cl | -30.7 | -29.8 |
| N#Cc1ccc(CC(=NO)c2ccncc2)cc1 + methane, C -> CC(=NO)c1ccncc1 + Cc1ccc(C#N)cc1 | 2.0 | -2.4 |
| N#Cc1ccc(CC(=NO)c2ccncc2)cc1 + chlorine, ClCl -> N#Cc1ccc(CC(=NO)c2ccncc2Cl)cc1 + hydrogen chloride, Cl | -26.6 | -26.1 |
| N#Cc1ccc(CC(=NO)c2ccncc2)cc1 + chlorine, ClCl -> N#Cc1ccc(C(Cl)C(=NO)c2ccncc2)cc1 + hydrogen chloride, Cl | -24.5 | -23.8 |
| COC(=O)C1CCCC(C(=O)O)O1 + methane, C -> CC1CCCC(C(=O)O)O1 + methyl formate, COC=O | 4.2 | 2.3 |
| COC(=O)C1CCCC(C(=O)O)O1 -> COC(=O)C1CCCCO1 + carbon dioxide, O=C=O | -5.0 | -15.8 |
| COC(=O)C1CCCC(C(=O)O)O1 + chlorine, ClCl -> COC(=O)C1(Cl)CCCC(C(=O)O)O1 + hydrogen chloride, Cl | -30.5 | -29.5 |
| COC(=O)C1CCCC(C(=O)O)O1 + methane, C -> COC(=O)C1CCCC(C)O1 + formic acid, O=CO | 6.6 | 4.6 |
| COC(=O)C1CCCC(C(=O)O)O1 + water, O -> methanol, CO + O=C(O)C1CCCC(C(=O)O)O1 | 5.2 | 4.1 |
| COC(=O)C1CCCC(C(=O)O)O1 + chlorine, ClCl -> COC(=O)C1OC(C(=O)O)CCC1Cl + hydrogen chloride, Cl | -26.7 | -26.0 |
| COC(=O)C1CCCC(C(=O)O)O1 + methanol, CO -> COC(=O)C1CCCC(C(=O)OC)O1 + water, O | -2.7 | -1.3 |
| COC(=O)C1CCCC(C(=O)O)O1 + methylamine, CN -> CNC(=O)C1CCCC(C(=O)OC)O1 + water, O | -10.2 | -9.6 |
| NC1CSC(C(=O)O)C1 + hydrogen peroxide, OO -> NC1CC(C(=O)O)S(=O)C1 + water, O | -51.4 | -48.8 |
| NC1CSC(C(=O)O)C1 + chlorine, ClCl -> NC1CC(C(=O)O)SC1Cl + hydrogen chloride, Cl | -29.8 | -29.0 |
| NC1CSC(C(=O)O)C1 + chlorine, ClCl -> NC1CSC(Cl)(C(=O)O)C1 + hydrogen chloride, Cl | -25.7 | -24.7 |
| NC1CSC(C(=O)O)C1 + methanol, CO -> COC(=O)C1CC(N)CS1 + water, O | -5.2 | -4.0 |
| NC1CSC(C(=O)O)C1 -> NC1CCSC1 + carbon dioxide, O=C=O | -6.6 | -17.1 |
| NC1CSC(C(=O)O)C1 + methane, C -> CC1CC(N)CS1 + formic acid, O=CO | 7.6 | 5.9 |
| NC1CSC(C(=O)O)C1 + methylamine, CN -> CNC(=O)C1CC(N)CS1 + water, O | -9.2 | -8.3 |